Isomers, calculated (gas phase, 298.15 K):

**C15H26N2O (±0.012 eV)**

isomer	ΔH relative to the lowest isomer listed (eV)
O=C(CC1CCCCC1)N1CN[C@H]2CCCC[C@H]21	0.017
O=C(CC1CCCCC1)N1CN[C@H]2CCCC[C@@H]21	0.000

**C11H18N4O3 (±0.012 eV)**

isomer	ΔH relative to the lowest isomer listed (eV)
CC(=O)N(C[C@H]1CC[C@H](N)O[C@H]1C)c1ncon1	0.129
CC(=O)N(C[C@H]1CC[C@@H](N)O[C@@H]1C)c1ncon1	0.093
CC(=O)N(C[C@H]1CC[C@@H](N)O[C@H]1C)c1ncon1	0.013
CC(=O)N(C[C@H]1CC[C@H](N)O[C@@H]1C)c1ncon1	0.000

**C3H6OS2 (±0.013 eV)**

isomer	ΔH relative to the lowest isomer listed (eV)
CC(=S)[S@](C)=O	1.410
O[C@H](S)/C=C/S	0.879
O=CCSCS	0.608
CC(=S)OCS	0.546
CSSCC=O	0.399
CSCC(=O)S	0.132
CSC(=O)CS	0.067
CC(=O)SCS	0.000

**C7H9NO3 (±0.009 eV)**

isomer	ΔH relative to the lowest isomer listed (eV)
CC(=O)O/C=C/[C@H](O)CC#N	0.018
CC(=O)O/C=C\[C@H](O)CC#N	0.000

**C13H26NO3P (±0.012 eV)**

isomer	ΔH relative to the lowest isomer listed (eV)
CO[C@]12N[C@H](CCCO)CC[C@@H]1[C@H](P(C)C)CO2	0.443
CO[C@]12N[C@H](CCCO)CC[C@@H]1[C@@H](P(C)C)CO2	0.277
CO[C@]12N[C@@H](CCCO)CC[C@H]1[C@@H](P(C)C)CO2	0.137
CO[C@]12N[C@H](CCCO)CC[C@H]1[C@H](P(C)C)CO2	0.000

**C4H7BrClN (±0.014 eV)**

isomer	ΔH relative to the lowest isomer listed (eV)
ClN1CC[C@H](Br)C1	0.874
Cl[C@H]1CCN(Br)C1	0.713
CN(/C=C/Br)CCl	0.570
C/N=C(\Br)CCCl	0.000

**C7H8N2O2 (±0.02 eV)**

isomer	ΔH relative to the lowest isomer listed (eV)
C#CCCC(=O)/N=C/C(N)=O	1.145
CC#C/C=N\C(=O)CC(N)=O	0.862
CC(=O)CC(=O)/N=C/CC#N	0.277
N/C=N\C(=O)Cc1ccco1	0.000

**C10H16OS (±0.01 eV)**

isomer	ΔH relative to the lowest isomer listed (eV)
C=CC[C@H](C=C)OC/C=C/SC	0.043
C=CC[C@H](C=C)OC/C=C\SC	0.000